Electron affinities of radicals (computed, gas phase, 298.15 K, from a machine-learned potential, ±0.5 kcal/mol):

radical: anion, electron affinity (kcal/mol)
[O]C(=O)C1CSC(F)S1: O=C([O-])C1CSC(F)S1, 92.3
O=C(O)[C]1CSC(F)S1: O=C(O)[C-]1CSC(F)S1, 52.5
NC(=O)[CH]C[SiH3]: NC(=O)[CH-]C[SiH3], 35.5
[NH]S(=O)(=O)C1CCCNC1CCc1ccco1: [NH-]S(=O)(=O)C1CCCNC1CCc1ccco1, 79.9
NS(=O)(=O)[C]1CCCNC1CCc1ccco1: NS(=O)(=O)[C-]1CCCNC1CCc1ccco1, 45.5